# Conformers of C[S@@](=O)[C@H]1COC(=O)[C@H]1Cl, calculated (isolated molecules, atoms numbered as in the SMILES, hydrogens last, from a machine-learned potential, ±0.004 eV)

conformer,shape,ΔE (eV)
1,C1-S2-C4-C5 -60°,0.000
2,C1-S2-C4-C5 67°,0.060
3,C1-S2-C4-C5 -30°,0.151
4,C1-S2-C4-C5 165°,0.239
5,C1-S2-C4-C5 51°,0.251